**Computed geometry and vibrations (isolated molecules, Å, at the energy minimum)**

C[C@H](B(O)O)[Si](C)(C)[C@H](CS)[C@H]1CCNCC[C@H]1C#N, C13H27BN2O2SSi:

Frequencies (harmonic, cm-1): 33, 57, 65, 75, 92, 99, 102, 111, 127, 137, 142, 150, 162, 167, 174, 189, 196, 208, 211, 218, 238, 244, 259, 274, 290, 296, 325, 343, 406, 422, 435, 442, 461, 482, 502, 539, 547, 579, 616, 640, 664, 682, 692, 696, 734, 744, 748, 772, 779, 811, 820, 844, 854, 859, 884, 891, 929, 964, 970, 979, 992, 1013, 1027, 1036, 1050, 1061, 1083, 1093, 1100, 1119, 1153, 1159, 1170, 1199, 1227, 1237, 1253, 1264, 1269, 1286, 1289, 1295, 1312, 1331, 1334, 1354, 1364, 1381, 1383, 1386, 1396, 1402, 1419, 1420, 1431, 1459, 1463, 1467, 1476, 1477, 1484, 1490, 1496, 1505, 1506, 1511, 1517, 2283, 2705, 2939, 2965, 2990, 2996, 3008, 3024, 3026, 3030, 3035, 3042, 3047, 3065, 3079, 3082, 3093, 3096, 3102, 3104, 3109, 3116, 3123, 3125, 3131, 3571, 3850, 3857
Zero-point energy: 10.855 eV
Entropy at 298.15 K (vibrations below 60 cm^-1 counted as 60): 684.2 J/(mol K)
Rotational constants (GHz): 0.325, 0.275, 0.194

47
C13H27BN2O2SSi
H 2.392 2.480 -2.234
H 2.949 -3.435 1.823
H 1.152 2.534 0.557
H 1.600 -1.548 3.028
H -0.083 2.907 1.779
H 1.195 -3.466 1.768
H -2.944 3.343 -0.553
H -0.936 -1.915 -1.071
H 2.017 0.442 -3.197
C -1.213 0.021 0.702
H -1.512 -0.260 -2.606
C 1.279 -0.469 1.202
C 0.841 -3.003 -0.667
H -2.978 2.838 1.128
H -1.151 2.769 -2.239
H 0.528 -1.015 -1.421
C -1.818 0.775 -2.743
C -2.824 2.484 0.109
H -2.068 -0.458 0.208
H -2.844 0.872 -2.384
C 0.068 -1.691 -0.702
C 2.148 0.075 0.150
N 2.147 -2.889 -0.023
H -3.622 1.776 -0.124
S -2.353 -1.161 3.039
H 0.038 3.859 0.300
C 0.121 2.850 0.707
O 1.457 2.689 -2.184
C 2.079 -2.908 1.432
H -0.369 -1.794 1.366
H -1.828 0.964 -3.816
H -1.205 -1.748 3.395
C -0.859 1.732 -2.021
B 0.639 1.626 -2.459
H 3.077 -1.139 2.171
C 2.058 -1.502 2.037
H 2.744 -3.635 -0.346
O 1.064 0.491 -3.096
N 2.851 0.553 -0.634
C -0.070 -1.012 0.659
H -0.841 0.677 2.762
H 1.074 0.383 1.855
Si -1.116 1.739 -0.150
C -1.651 0.273 2.155
H 1.000 -3.338 -1.693
H -2.457 1.002 2.194
H 0.225 -3.765 -0.164

C[C@H](B(O)O)[Si](C)(C)[C@H](CS)[C@@H]1CCNCC[C@H]1C#N, C13H27BN2O2SSi:

Frequencies (harmonic, cm-1): 34, 42, 74, 79, 88, 96, 97, 111, 119, 129, 141, 162, 169, 175, 189, 198, 204, 220, 226, 235, 246, 261, 279, 296, 314, 322, 345, 356, 381, 421, 436, 481, 512, 525, 530, 538, 572, 611, 632, 671, 676, 691, 694, 711, 734, 739, 760, 788, 793, 814, 819, 840, 856, 861, 869, 907, 939, 965, 973, 982, 1009, 1021, 1024, 1036, 1058, 1063, 1070, 1116, 1118, 1118, 1148, 1176, 1191, 1193, 1216, 1237, 1254, 1271, 1274, 1290, 1295, 1299, 1300, 1324, 1343, 1354, 1361, 1364, 1382, 1390, 1400, 1405, 1414, 1436, 1447, 1462, 1464, 1470, 1475, 1486, 1488, 1492, 1497, 1507, 1511, 1516, 1519, 2284, 2705, 2978, 2980, 3015, 3017, 3023, 3026, 3029, 3038, 3046, 3052, 3055, 3058, 3080, 3094, 3097, 3099, 3104, 3105, 3106, 3113, 3114, 3118, 3124, 3507, 3728, 3902
Zero-point energy: 10.899 eV
Entropy at 298.15 K (vibrations below 60 cm^-1 counted as 60): 674.5 J/(mol K)
Rotational constants (GHz): 0.337, 0.266, 0.189

47
C13H27BN2O2SSi
H -1.442 2.089 -2.097
H 1.293 2.491 0.568
N -1.555 1.182 1.883
C 0.602 1.652 0.676
H 1.749 -3.043 0.929
H -1.822 0.007 -2.480
H 0.371 -3.309 -1.928
C -0.235 -0.163 -0.980
C 0.996 -2.245 0.991
H -0.487 -3.567 1.906
H -3.594 1.336 1.493
H -0.995 -0.516 -0.274
H -0.920 -1.482 -2.573
H 3.122 0.126 0.157
H -3.414 2.201 -0.786
C -1.069 3.580 -0.756
H -0.608 -3.500 0.153
H 2.983 0.163 -1.598
O 2.556 -1.361 2.854
H 3.187 -1.917 2.401
H -2.709 0.607 -0.605
C 1.273 -2.697 -1.948
H 2.117 -3.356 -1.733
H 1.210 0.807 0.992
H 1.397 -2.328 -2.967
C -0.821 -0.416 -2.381
Si 1.244 -1.338 -0.650
B 1.307 -1.413 2.294
H 3.700 -1.233 -0.804
C -2.577 1.656 -0.345
H -2.737 2.875 1.412
C -2.668 1.808 1.164
C -0.342 2.013 1.820
H -1.190 -2.162 1.130
H -0.447 -0.550 2.458
H 0.729 1.674 -1.447
H 1.271 -0.208 -3.534
H -0.617 3.070 1.754
C -0.001 1.338 -0.707
C -1.284 2.152 -1.018
O 0.366 -0.689 2.958
C 2.910 -0.483 -0.720
H -1.830 1.129 2.856
S 0.075 0.342 -3.772
H 0.208 1.878 2.749
C -0.397 -2.906 1.044
N -0.901 4.704 -0.540

C[C@H](B(O)O)[Si](C)(C)[C@H](CS)[C@@H]1CCNCC[C@@H]1C#N, C13H27BN2O2SSi:

Frequencies (harmonic, cm-1): 32, 37, 53, 57, 70, 83, 101, 109, 117, 135, 149, 164, 175, 194, 201, 204, 209, 218, 229, 234, 236, 240, 250, 260, 285, 313, 340, 351, 412, 427, 435, 456, 494, 500, 526, 542, 561, 594, 617, 632, 662, 688, 694, 708, 734, 745, 754, 778, 783, 802, 811, 831, 856, 860, 876, 889, 935, 963, 976, 985, 1002, 1025, 1028, 1035, 1051, 1063, 1068, 1080, 1108, 1121, 1136, 1162, 1175, 1202, 1223, 1249, 1263, 1267, 1279, 1287, 1292, 1296, 1310, 1330, 1344, 1354, 1369, 1377, 1383, 1386, 1397, 1402, 1416, 1423, 1432, 1459, 1463, 1471, 1477, 1482, 1484, 1490, 1493, 1503, 1512, 1514, 1520, 2280, 2700, 2923, 2965, 3009, 3014, 3016, 3022, 3024, 3042, 3043, 3052, 3066, 3070, 3078, 3080, 3082, 3098, 3099, 3101, 3102, 3108, 3108, 3121, 3121, 3569, 3845, 3880
Zero-point energy: 10.873 eV
Entropy at 298.15 K (vibrations below 60 cm^-1 counted as 60): 683.9 J/(mol K)
Rotational constants (GHz): 0.362, 0.223, 0.188

47
C13H27BN2O2SSi
H -1.323 0.354 4.771
H 0.471 -0.079 -4.087
C -0.204 0.277 -1.315
C 1.799 1.270 -0.190
H -1.298 -2.438 -1.164
H 1.851 -0.784 3.461
H 0.310 -1.596 -2.252
H 1.148 0.440 4.502
H -0.440 3.208 -1.753
H -0.132 1.894 0.104
N 1.883 1.248 -3.234
H 1.638 -0.849 -1.387
H 1.283 3.192 -3.691
H 0.335 -1.107 4.279
C -1.903 -1.573 -0.896
H -1.787 0.301 0.097
C 0.147 0.254 2.564
C 0.909 -0.331 3.767
H 1.259 3.445 -1.376
H -2.535 -1.671 2.282
H -0.022 2.019 -3.711
C 0.891 2.314 -3.177
H 2.514 1.409 -4.004
Si -0.282 -1.123 1.340
C -1.582 -2.194 2.171
C -1.072 -0.447 -0.265
H 1.461 -2.770 1.915
H 0.817 0.936 2.035
C 0.469 1.551 -0.743
H -1.918 -1.054 -3.243
H -2.649 -1.925 -0.185
C 1.299 -0.081 -3.360
C 0.536 2.718 -1.745
C 1.221 -2.189 1.022
H 2.067 -0.752 -3.746
O -1.692 1.920 2.051
H 1.037 -2.897 0.212
B -1.133 1.060 2.961
H -2.470 2.352 2.412
S -2.910 -1.121 -2.348
H 2.095 -1.591 0.764
N 2.822 1.044 0.302
H -0.915 0.648 -2.061
H -1.247 -2.480 3.170
O -1.767 0.952 4.169
H -1.767 -3.116 1.619
C 0.789 -0.638 -2.037